Geometry and vibrations (calculated, gas phase, Å, at the energy minimum)

CC(C)(C)COCC1CC1, C9H18O:

Harmonic vibrations (cm^-1): 39, 45, 92, 120, 157, 217, 221, 260, 264, 275, 332, 336, 378, 404, 412, 472, 555, 769, 783, 824, 851, 925, 948, 949, 956, 957, 961, 966, 1031, 1043, 1054, 1075, 1087, 1094, 1134, 1164, 1202, 1206, 1226, 1241, 1263, 1292, 1308, 1326, 1368, 1399, 1400, 1408, 1429, 1465, 1476, 1484, 1493, 1496, 1502, 1512, 1514, 1521, 1527, 1530, 2953, 2965, 2991, 3001, 3023, 3027, 3031, 3096, 3099, 3100, 3106, 3124, 3127, 3144, 3150, 3175, 3230, 3244
Zero-point energy: 160.6 kcal/mol
Entropy at 298.15 K (vibrations below 60 cm^-1 counted as 60): 449.3 J/(mol K)
Rotational constants (GHz): 3.210, 0.537, 0.525

28
CC(C)(C)COCC1CC1
H -3.406 0.250 0.567
H -1.558 -0.367 -1.841
C 2.066 -2.688 0.971
O 0.369 -0.229 -0.165
H -1.407 1.295 -2.422
H 2.278 0.368 -0.652
H -3.157 2.636 -0.271
H 0.398 1.754 -0.725
C 2.208 -1.719 -0.164
C -2.328 0.222 0.733
H 3.925 -1.493 1.224
C -1.614 1.123 -0.270
H 1.810 -3.710 0.740
H 4.088 -2.883 0.062
C -2.083 2.565 -0.095
H -1.885 2.923 0.917
H 2.011 0.012 1.063
H -1.989 -0.808 0.636
H 0.102 1.452 0.998
H -2.978 0.688 -1.890
H -2.135 0.550 1.756
C -1.906 0.654 -1.693
H -1.582 3.231 -0.798
H 2.053 -2.106 -1.162
C 3.430 -2.195 0.570
C 1.763 -0.309 0.041
H 1.642 -2.306 1.888
C -0.113 1.088 -0.017

C[S@@](=O)c1cccc(CBr)c1, C8H9BrOS:

Harmonic vibrations (cm^-1): 24, 38, 86, 121, 155, 230, 237, 263, 312, 344, 367, 440, 485, 519, 570, 653, 685, 696, 712, 806, 875, 903, 927, 940, 952, 976, 996, 1014, 1089, 1104, 1126, 1144, 1184, 1233, 1260, 1316, 1330, 1340, 1452, 1463, 1469, 1491, 1513, 1627, 1645, 3043, 3110, 3154, 3157, 3174, 3179, 3181, 3182, 3205
Zero-point energy: 95.1 kcal/mol
Entropy at 298.15 K (vibrations below 60 cm^-1 counted as 60): 449.7 J/(mol K)
Rotational constants (GHz): 1.229, 0.330, 0.290

20
C[S@@](=O)c1cccc(CBr)c1
C -0.416 -0.643 -0.384
Br -1.826 -2.152 2.623
H -2.469 1.242 1.539
H -0.919 3.010 0.781
S 1.797 -0.093 -1.890
C -2.414 -1.390 0.916
H 3.989 -0.459 -1.107
H 0.961 2.447 -0.733
C 3.065 -0.165 -0.615
H -3.414 -1.014 1.103
C -0.771 1.989 0.461
C -1.645 0.994 0.882
H 2.764 -0.913 0.116
O 1.561 -1.492 -2.314
C 0.458 0.354 -0.786
H 3.173 0.814 -0.153
H -2.449 -2.227 0.227
H -0.258 -1.652 -0.744
C 0.287 1.674 -0.384
C -1.477 -0.325 0.462